**Heats of reaction (calculated, isolated molecules, 298.15 K, ±0.02 eV)**

reaction: ΔH (eV), ΔG (eV)
FBCCF + ClCl (chlorine) → FBCC(F)Cl + Cl (hydrogen chloride): -1.341, -1.309
FBCCF + ClCl (chlorine) → FBC(Cl)CF + Cl (hydrogen chloride): -1.127, -1.104
FBCCF + C (methane) → CCBF + CF (fluoromethane): 0.274, 0.223